Reaction enthalpies from bond strengths (computed, gas phase, 298.15 K, bond dissociation enthalpies in kJ/mol, from a machine-learned potential, ±2 kJ/mol):

O=CCCl + chlorine (ClCl) -> hydrogen chloride (Cl) + O=C(Cl)CCl; broken H-C in O=CCCl 373, Cl-Cl in chlorine (ClCl) 242; formed H-Cl in hydrogen chloride (Cl) 431, C-Cl in O=C(Cl)CCl 345; ΔH 615 - 776 = -161 kJ/mol

O=CC(CO)CCO + chlorine (ClCl) -> OCCl + O=CC(CO)CCl; broken C-C in O=CC(CO)CCO 368, Cl-Cl in chlorine (ClCl) 242; formed C-Cl in OCCl 348, C-Cl in O=CC(CO)CCl 348; ΔH 610 - 696 = -86 kJ/mol

Cc1nc(N(C)C)co1 + chlorine (ClCl) -> hydrogen chloride (Cl) + Cc1nc(N(C)C)c(Cl)o1; broken H-C in Cc1nc(N(C)C)co1 472, Cl-Cl in chlorine (ClCl) 242; formed H-Cl in hydrogen chloride (Cl) 431, C-Cl in Cc1nc(N(C)C)c(Cl)o1 381; ΔH 714 - 812 = -98 kJ/mol

CC=CCF + bromine (BrBr) -> bromomethane (CBr) + FCC=CBr; broken C-C in CC=CCF 429, Br-Br in bromine (BrBr) 192; formed C-Br in bromomethane (CBr) 294, C-Br in FCC=CBr 335; ΔH 621 - 629 = -8 kJ/mol